# Isomers (calculated, gas phase, 298.15 K)

## C17H20F3N3O (±0.015 eV)

| isomer | ΔH relative to the lowest isomer listed (eV) |
| --- | --- |
| O=C(Nc1ccccc1C(F)(F)F)[C@H]1CC[C@H]2CC[C@@]23NCN[C@H]13 | 1.709 |
| O=C(Nc1ccccc1C(F)(F)F)[C@H]1CC[C@H]2CC[C@@]23NCN[C@@H]13 | 0.287 |
| O=C(Nc1ccccc1C(F)(F)F)[C@H]1CC[C@H]2CC[C@]23NCN[C@@H]13 | 0.096 |
| O=C(Nc1ccccc1C(F)(F)F)[C@H]1CC[C@@H]2CC[C@@]23NCN[C@H]13 | 0.000 |

## C12H16O (±0.01 eV)

| isomer | ΔH relative to the lowest isomer listed (eV) |
| --- | --- |
| CC(C)[C@H]1C[C@H]1Oc1ccccc1 | 0.018 |
| CC(C)[C@H]1C[C@@H]1Oc1ccccc1 | 0.000 |

## C14H15NO (±0.03 eV)

| isomer | ΔH relative to the lowest isomer listed (eV) |
| --- | --- |
| C#CC[C@H](C=C)OC/C=C/c1ccncc1 | 3.501 |
| C#C[C@H](Cc1ccccc1)C(=O)NCC=C | 1.833 |
| CC(=O)C/C=C/C=C/C=C/c1ccncc1 | 1.405 |
| COc1cccc(N(C)c2ccccc2)c1 | 0.773 |
| COC[C@H](c1ccccc1)c1ccncc1 | 0.711 |
| COCc1ncccc1Cc1ccccc1 | 0.609 |
| NCc1cccc(OCc2ccccc2)c1 | 0.465 |
| COCNc1cccc(-c2ccccc2)c1 | 0.414 |
| CC(C)c1ccccc1Oc1ccncc1 | 0.291 |
| N#Cc1ccc([C@@H]2CC[C@@H](C=O)CC2)cc1 | 0.121 |
| Cc1ccc([C@H](O)Cc2ccncc2)cc1 | 0.018 |
| Oc1cccc(NCCc2ccccc2)c1 | 0.000 |

## C5H8O2 (±0.007 eV)

| isomer | ΔH relative to the lowest isomer listed (eV) |
| --- | --- |
| C/C=C\C(=O)CO | 0.085 |
| C/C=C/C(=O)CO | 0.000 |

## C8H14O4 (±0.01 eV)

| isomer | ΔH relative to the lowest isomer listed (eV) |
| --- | --- |
| COCCOC(=O)/C=C\CCO | 0.032 |
| COCCOC(=O)/C=C/CCO | 0.000 |

## C7H9ClOS (±0.009 eV)

| isomer | ΔH relative to the lowest isomer listed (eV) |
| --- | --- |
| C=C[C@H](Cl)S/C=C/[C@H]1CO1 | 0.018 |
| C=C[C@H](Cl)S/C=C/[C@@H]1CO1 | 0.015 |
| C=C[C@H](Cl)S/C=C\[C@H]1CO1 | 0.002 |
| C=C[C@H](Cl)S/C=C\[C@@H]1CO1 | 0.000 |

## C7H10O2 (±0.008 eV)

| isomer | ΔH relative to the lowest isomer listed (eV) |
| --- | --- |
| C=C(C)/C(C)=C\C(=O)O | 0.131 |
| C=C(C)/C(C)=C/C(=O)O | 0.000 |

## C9H15ClO (±0.009 eV)

| isomer | ΔH relative to the lowest isomer listed (eV) |
| --- | --- |
| CC(C)[C@H]1CC[C@@H](CCl)C1=O | 0.033 |
| CC(C)[C@H]1CC[C@H](CCl)C1=O | 0.000 |